Computed conformers (gas phase, atoms numbered as in the SMILES, hydrogens last, ±0.4 kJ/mol)

C[C@@]1(CNc2ncccc2C#N)C[C@@H]2[C@H](CO)CN[C@]2(C(=O)O)C1:

conformer: shape, energy above the lowest (kJ/mol)
1: C1-C2-C3-N4 -178°; C2-C3-N4-C5 -179°; C3-N4-C5-N6 2°; C14-C15-C16-O17 178°; C15-C16-O17-H40 69°; hydrogen bond N4-H···N19 1.94 Å, 0.00
2: C1-C2-C3-N4 178°; C2-C3-N4-C5 101°; C3-N4-C5-N6 5°; C14-C15-C16-O17 60°; C15-C16-O17-H40 177°; hydrogen bond O23-H···N19 1.84 Å, 1.67
3: C1-C2-C3-N4 172°; C2-C3-N4-C5 96°; C3-N4-C5-N6 23°; C14-C15-C16-O17 -63°; C15-C16-O17-H40 -71°; hydrogen bond O23-H···N19 1.83 Å, 2.78
4: C1-C2-C3-N4 62°; C2-C3-N4-C5 173°; C3-N4-C5-N6 0°; C14-C15-C16-O17 -68°; C15-C16-O17-H40 178°; hydrogen bond O23-H···N19 1.83 Å, 11.92
5: C1-C2-C3-N4 177°; C2-C3-N4-C5 -98°; C3-N4-C5-N6 3°; C14-C15-C16-O17 179°; C15-C16-O17-H40 177°; hydrogen bond N19-H···O22 2.13 Å, 14.93

C[C@@]1(CO)C[C@H](Cl)[C@@H]([Si](C)(C)CCCO)C1:

1: C1-C2-C3-O4 72°; C2-C3-O4-H22 85°; C6-C8-Si9-C10 -174°; C8-Si9-C12-C13 -60°; Si9-C12-C13-C14 -172°, 0.00
2: C1-C2-C3-O4 -59°; C2-C3-O4-H22 72°; C6-C8-Si9-C10 -80°; C8-Si9-C12-C13 178°; Si9-C12-C13-C14 -178°, 0.85
3: C1-C2-C3-O4 -173°; C2-C3-O4-H22 -74°; C6-C8-Si9-C10 159°; C8-Si9-C12-C13 172°; Si9-C12-C13-C14 176°, 1.35
4: C1-C2-C3-O4 61°; C2-C3-O4-H22 179°; C6-C8-Si9-C10 176°; C8-Si9-C12-C13 -176°; Si9-C12-C13-C14 179°, 1.79
5: C1-C2-C3-O4 -173°; C2-C3-O4-H22 -74°; C6-C8-Si9-C10 166°; C8-Si9-C12-C13 -174°; Si9-C12-C13-C14 -178°, 1.80

C[C@@]1(CO)CCCCN[C@@H]1Cl:

1: C1-C2-C3-O4 -71°; C2-C3-O4-H17 -86°, 0.00
2: C1-C2-C3-O4 -65°; C2-C3-O4-H17 78°, 8.47
3: C1-C2-C3-O4 178°; C2-C3-O4-H17 32°; hydrogen bond O4-H···N9 2.02 Å, 11.02
4: C1-C2-C3-O4 -38°; C2-C3-O4-H17 -66°, 18.00
5: C1-C2-C3-O4 -174°; C2-C3-O4-H17 40°; hydrogen bond O4-H···N9 1.97 Å, 19.07

C[C@@]1(CO)CCS[C@@H](C=O)[C@]1(F)S(=O)(=O)c1nc(C(=O)CCl)c[nH]1:

1: C1-C2-C3-O4 -148°; C2-C3-O4-H30 104°; S7-C8-C9-O10 107°; C8-C11-S13-O14 -125°; C11-S13-C16-N17 107°; C1 on C2 equatorial; C3 on C2 axial; C9 on C8 equatorial; F12 on C11 axial; S13 on C11 equatorial; hydrogen bond N24-H···O10 1.94 Å, 0.00
2: C1-C2-C3-O4 -178°; C2-C3-O4-H30 96°; S7-C8-C9-O10 -97°; C8-C11-S13-O14 -62°; C11-S13-C16-N17 94°; C1 on C2 equatorial; C3 on C2 axial; C9 on C8 equatorial; F12 on C11 axial; S13 on C11 equatorial; hydrogen bond O4-H···O14 2.08 Å, 9.40
3: C1-C2-C3-O4 177°; C2-C3-O4-H30 94°; S7-C8-C9-O10 -104°; C8-C11-S13-O14 -65°; C11-S13-C16-N17 92°; hydrogen bond O4-H···O14 2.00 Å, 9.64
4: C1-C2-C3-O4 68°; C2-C3-O4-H30 -176°; S7-C8-C9-O10 20°; C8-C11-S13-O14 -50°; C11-S13-C16-N17 -73°, 16.05
5: C1-C2-C3-O4 66°; C2-C3-O4-H30 -172°; S7-C8-C9-O10 -91°; C8-C11-S13-O14 -80°; C11-S13-C16-N17 -57°; C1 on C2 equatorial; C3 on C2 axial; C9 on C8 equatorial; F12 on C11 axial; S13 on C11 equatorial, 18.84